Reaction energies (computed, isolated molecules, 298.15 K, from a machine-learned potential, ±3 kJ/mol)

reaction                                                                                        ΔH (kJ/mol)  ΔG (kJ/mol)
O=C(O)CC1COC(=O)C1B(O)O + chlorine, ClCl → O=C(O)CC1(Cl)COC(=O)C1B(O)O + hydrogen chloride, Cl  -122         -117
O=C(O)CC1COC(=O)C1B(O)O + methanol, CO → COC(=O)CC1COC(=O)C1B(O)O + water, O                    -14          -8
O=C(O)CC1COC(=O)C1B(O)O + methylamine, CN → CNC(=O)CC1COC(=O)C1B(O)O + water, O                 -29          -26
O=C(O)CC1COC(=O)C1B(O)O + methane, C → CCC1COC(=O)C1B(O)O + formic acid, O=CO                   42           33
O=C(O)CC1COC(=O)C1B(O)O + methane, C → acetic acid, CC(=O)O + CC1COC(=O)C1B(O)O                 11           0
O=C(O)CC1COC(=O)C1B(O)O + chlorine, ClCl → O=C(O)CC1COC(=O)C1(Cl)B(O)O + hydrogen chloride, Cl  -106         -102
O=C(O)CC1COC(=O)C1B(O)O → CC1COC(=O)C1B(O)O + carbon dioxide, O=C=O                             -27          -72